# Bond dissociation enthalpy by substituent (computed, isolated molecules, 298.15 K, machine-learned potential, ±2 kJ/mol)

{"substituent": "hydroxymethyl", "molecule": "OCc1cccc(CCC(F)(F)F)c1", "product": "[CH2]c1cccc(CO)c1 + [CH2]C(F)(F)F", "bond_dissociation_enthalpy_kj_per_mol": 337}
{"substituent": "cyano", "molecule": "N#Cc1cccc(CCC(F)(F)F)c1", "product": "[CH2]c1cccc(C#N)c1 + [CH2]C(F)(F)F", "bond_dissociation_enthalpy_kj_per_mol": 338}
{"substituent": "trifluoromethyl", "molecule": "FC(F)(F)CCc1cccc(C(F)(F)F)c1", "product": "[CH2]C(F)(F)F + [CH2]c1cccc(C(F)(F)F)c1", "bond_dissociation_enthalpy_kj_per_mol": 338}
{"substituent": "nitro", "molecule": "O=[N+]([O-])c1cccc(CCC(F)(F)F)c1", "product": "[CH2]c1cccc([N+](=O)[O-])c1 + [CH2]C(F)(F)F", "bond_dissociation_enthalpy_kj_per_mol": 338}
{"substituent": "fluoro", "molecule": "Fc1cccc(CCC(F)(F)F)c1", "product": "[CH2]c1cccc(F)c1 + [CH2]C(F)(F)F", "bond_dissociation_enthalpy_kj_per_mol": 338}
{"substituent": "chloro", "molecule": "FC(F)(F)CCc1cccc(Cl)c1", "product": "[CH2]C(F)(F)F + [CH2]c1cccc(Cl)c1", "bond_dissociation_enthalpy_kj_per_mol": 338}
{"substituent": "formyl", "molecule": "O=Cc1cccc(CCC(F)(F)F)c1", "product": "[CH2]c1cccc(C=O)c1 + [CH2]C(F)(F)F", "bond_dissociation_enthalpy_kj_per_mol": 338}
{"substituent": "bromo", "molecule": "FC(F)(F)CCc1cccc(Br)c1", "product": "[CH2]C(F)(F)F + [CH2]c1cccc(Br)c1", "bond_dissociation_enthalpy_kj_per_mol": 338}
{"substituent": "methylsulfonyl", "molecule": "CS(=O)(=O)c1cccc(CCC(F)(F)F)c1", "product": "[CH2]c1cccc(S(C)(=O)=O)c1 + [CH2]C(F)(F)F", "bond_dissociation_enthalpy_kj_per_mol": 338}
{"substituent": "vinyl", "molecule": "C=Cc1cccc(CCC(F)(F)F)c1", "product": "[CH2]c1cccc(C=C)c1 + [CH2]C(F)(F)F", "bond_dissociation_enthalpy_kj_per_mol": 339}
{"substituent": "methoxy", "molecule": "COc1cccc(CCC(F)(F)F)c1", "product": "[CH2]c1cccc(OC)c1 + [CH2]C(F)(F)F", "bond_dissociation_enthalpy_kj_per_mol": 339}
{"substituent": "methylthio", "molecule": "CSc1cccc(CCC(F)(F)F)c1", "product": "[CH2]c1cccc(SC)c1 + [CH2]C(F)(F)F", "bond_dissociation_enthalpy_kj_per_mol": 339}
{"substituent": "mercapto", "molecule": "FC(F)(F)CCc1cccc(S)c1", "product": "[CH2]C(F)(F)F + [CH2]c1cccc(S)c1", "bond_dissociation_enthalpy_kj_per_mol": 339}
{"substituent": "hydroxy", "molecule": "Oc1cccc(CCC(F)(F)F)c1", "product": "[CH2]c1cccc(O)c1 + [CH2]C(F)(F)F", "bond_dissociation_enthalpy_kj_per_mol": 339}
{"substituent": "acetyl", "molecule": "CC(=O)c1cccc(CCC(F)(F)F)c1", "product": "[CH2]c1cccc(C(C)=O)c1 + [CH2]C(F)(F)F", "bond_dissociation_enthalpy_kj_per_mol": 339}
{"substituent": "H", "molecule": "FC(F)(F)CCc1ccccc1", "product": "[CH2]C(F)(F)F + [CH2]c1ccccc1", "bond_dissociation_enthalpy_kj_per_mol": 339}
{"substituent": "isopropyl", "molecule": "CC(C)c1cccc(CCC(F)(F)F)c1", "product": "[CH2]c1cccc(C(C)C)c1 + [CH2]C(F)(F)F", "bond_dissociation_enthalpy_kj_per_mol": 339}
{"substituent": "tert-butyl", "molecule": "CC(C)(C)c1cccc(CCC(F)(F)F)c1", "product": "[CH2]c1cccc(C(C)(C)C)c1 + [CH2]C(F)(F)F", "bond_dissociation_enthalpy_kj_per_mol": 339}
{"substituent": "aminomethyl", "molecule": "NCc1cccc(CCC(F)(F)F)c1", "product": "[CH2]c1cccc(CN)c1 + [CH2]C(F)(F)F", "bond_dissociation_enthalpy_kj_per_mol": 339}
{"substituent": "ethynyl", "molecule": "C#Cc1cccc(CCC(F)(F)F)c1", "product": "C#Cc1cccc([CH2])c1 + [CH2]C(F)(F)F", "bond_dissociation_enthalpy_kj_per_mol": 339}
{"substituent": "methyl", "molecule": "Cc1cccc(CCC(F)(F)F)c1", "product": "[CH2]c1cccc(C)c1 + [CH2]C(F)(F)F", "bond_dissociation_enthalpy_kj_per_mol": 339}
{"substituent": "carboxy", "molecule": "O=C(O)c1cccc(CCC(F)(F)F)c1", "product": "[CH2]c1cccc(C(=O)O)c1 + [CH2]C(F)(F)F", "bond_dissociation_enthalpy_kj_per_mol": 339}
{"substituent": "cyclopropyl", "molecule": "FC(F)(F)CCc1cccc(C2CC2)c1", "product": "[CH2]C(F)(F)F + [CH2]c1cccc(C2CC2)c1", "bond_dissociation_enthalpy_kj_per_mol": 339}
{"substituent": "ethyl", "molecule": "CCc1cccc(CCC(F)(F)F)c1", "product": "[CH2]c1cccc(CC)c1 + [CH2]C(F)(F)F", "bond_dissociation_enthalpy_kj_per_mol": 339}
{"substituent": "carbamoyl", "molecule": "NC(=O)c1cccc(CCC(F)(F)F)c1", "product": "[CH2]c1cccc(C(N)=O)c1 + [CH2]C(F)(F)F", "bond_dissociation_enthalpy_kj_per_mol": 339}
{"substituent": "methoxycarbonyl", "molecule": "COC(=O)c1cccc(CCC(F)(F)F)c1", "product": "[CH2]c1cccc(C(=O)OC)c1 + [CH2]C(F)(F)F", "bond_dissociation_enthalpy_kj_per_mol": 339}
{"substituent": "phenyl", "molecule": "FC(F)(F)CCc1cccc(-c2ccccc2)c1", "product": "[CH2]C(F)(F)F + [CH2]c1cccc(-c2ccccc2)c1", "bond_dissociation_enthalpy_kj_per_mol": 339}
{"substituent": "amino", "molecule": "Nc1cccc(CCC(F)(F)F)c1", "product": "[CH2]c1cccc(N)c1 + [CH2]C(F)(F)F", "bond_dissociation_enthalpy_kj_per_mol": 340}
{"substituent": "acetoxy", "molecule": "CC(=O)Oc1cccc(CCC(F)(F)F)c1", "product": "[CH2]c1cccc(OC(C)=O)c1 + [CH2]C(F)(F)F", "bond_dissociation_enthalpy_kj_per_mol": 340}
{"substituent": "acetamido", "molecule": "CC(=O)Nc1cccc(CCC(F)(F)F)c1", "product": "[CH2]c1cccc(NC(C)=O)c1 + [CH2]C(F)(F)F", "bond_dissociation_enthalpy_kj_per_mol": 340}
{"substituent": "dimethylamino", "molecule": "CN(C)c1cccc(CCC(F)(F)F)c1", "product": "[CH2]c1cccc(N(C)C)c1 + [CH2]C(F)(F)F", "bond_dissociation_enthalpy_kj_per_mol": 341}

{"substituent": "tert-butyl", "molecule": "C=CCC(O)CC(C)(C)C", "product": "C=CC[C](O)CC(C)(C)C + [H]", "bond_dissociation_enthalpy_kj_per_mol": 388}
{"substituent": "methylthio", "molecule": "C=CCC(O)CSC", "product": "C=CC[C](O)CSC + [H]", "bond_dissociation_enthalpy_kj_per_mol": 389}
{"substituent": "cyclobutyl", "molecule": "C=CCC(O)CC1CCC1", "product": "C=CC[C](O)CC1CCC1 + [H]", "bond_dissociation_enthalpy_kj_per_mol": 390}
{"substituent": "nitro", "molecule": "C=CCC(O)C[N+](=O)[O-]", "product": "C=CC[C](O)C[N+](=O)[O-] + [H]", "bond_dissociation_enthalpy_kj_per_mol": 390}
{"substituent": "acetyl", "molecule": "C=CCC(O)CC(C)=O", "product": "C=CC[C](O)CC(C)=O + [H]", "bond_dissociation_enthalpy_kj_per_mol": 391}
{"substituent": "dihydroxyboryl", "molecule": "C=CCC(O)CB(O)O", "product": "C=CC[C](O)CB(O)O + [H]", "bond_dissociation_enthalpy_kj_per_mol": 392}
{"substituent": "H", "molecule": "C=CCC(C)O", "product": "C=CC[C](C)O + [H]", "bond_dissociation_enthalpy_kj_per_mol": 393}
{"substituent": "formyl", "molecule": "C=CCC(O)CC=O", "product": "C=CC[C](O)CC=O + [H]", "bond_dissociation_enthalpy_kj_per_mol": 393}
{"substituent": "ethyl", "molecule": "C=CCC(O)CCC", "product": "C=CC[C](O)CCC + [H]", "bond_dissociation_enthalpy_kj_per_mol": 394}
{"substituent": "cyano", "molecule": "C=CCC(O)CC#N", "product": "C=CC[C](O)CC#N + [H]", "bond_dissociation_enthalpy_kj_per_mol": 397}
{"substituent": "hydroxy", "molecule": "C=CCC(O)CO", "product": "C=CC[C](O)CO + [H]", "bond_dissociation_enthalpy_kj_per_mol": 397}

{"substituent": "vinyl", "molecule": "C=CNC(=O)Nc1ccc(F)cc1", "product": "C=C[N]C(=O)Nc1ccc(F)cc1 + [H]", "bond_dissociation_enthalpy_kj_per_mol": 368}
{"substituent": "propargyl", "molecule": "C#CCNC(=O)Nc1ccc(F)cc1", "product": "C#CC[N]C(=O)Nc1ccc(F)cc1 + [H]", "bond_dissociation_enthalpy_kj_per_mol": 420}
{"substituent": "cyanomethyl", "molecule": "N#CCNC(=O)Nc1ccc(F)cc1", "product": "N#CC[N]C(=O)Nc1ccc(F)cc1 + [H]", "bond_dissociation_enthalpy_kj_per_mol": 421}
{"substituent": "allyl", "molecule": "C=CCNC(=O)Nc1ccc(F)cc1", "product": "C=CC[N]C(=O)Nc1ccc(F)cc1 + [H]", "bond_dissociation_enthalpy_kj_per_mol": 423}
{"substituent": "H", "molecule": "NC(=O)Nc1ccc(F)cc1", "product": "[NH]C(=O)Nc1ccc(F)cc1 + [H]", "bond_dissociation_enthalpy_kj_per_mol": 444}
{"substituent": "trimethylsilyl", "molecule": "C[Si](C)(C)NC(=O)Nc1ccc(F)cc1", "product": "C[Si](C)(C)[N]C(=O)Nc1ccc(F)cc1 + [H]", "bond_dissociation_enthalpy_kj_per_mol": 455}